# Computed isomers of C13H11NO3 (gas phase, 298.15 K, from a machine-learned potential, ±0.03 eV)

isomer: enthalpy above the lowest of these (eV)
- N#Cc1ccc(/C=C/C(=O)CCC(=O)O)cc1: 0.000
- O=C1OC[C@@H](c2ccco2)[C@@H]1c1ccncc1: 0.567
- N#Cc1ccc(CC(O)(O)c2ccco2)cc1: 0.665
- C=C(CO/C=C/C(=O)O)c1ccc(C#N)cc1: 1.013
- O=C(/C=C/c1ccco1)OCc1ccncc1: 1.035
- C=C(CO/C=C\c1ccc(C#N)cc1)C(=O)O: 1.053
- N#Cc1ccc([C@@H]2COC(=O)[C@H]2[C@@H]2CO2)cc1: 1.219
- N#Cc1ccc([C@@H](O)/C=C\C(=O)[C@@H]2CO2)cc1: 2.296
- C/C(=C\c1ccc([N+](=O)[O-])cc1)c1ccco1: 3.517
- O=C[C@H]1C=C[C@H](c2ccc([N+](=O)[O-])cc2)C=C1: 3.810
- O=[N+]([O-])c1ccc([C@@H]2C[C@H]2c2ccco2)cc1: 3.999
- C#CC/C=C/C(=O)Cc1ccc([N+](=O)[O-])cc1: 4.972